Bonds broken and formed (calculated, isolated molecules, 298.15 K, bond dissociation enthalpies in kcal/mol, from a machine-learned potential, ±0.5 kcal/mol)

CCC1CCCC1CN + hydrogen peroxide (OO) -> water (O) + NCC1CCCC1CCO: ΔH -61.0 kcal/mol
  broken: H-C in CCC1CCCC1CN 101.1, O-O in hydrogen peroxide (OO) 50.1
  formed: H-O in water (O) 118.6, C-O in NCC1CCCC1CCO 93.6

Cc1cncc(C#N)c1 + hydrogen chloride (Cl) -> Cc1cc(C#N)cnc1Cl + hydrogen ([H][H]): ΔH 13.2 kcal/mol
  broken: C-H in Cc1cncc(C#N)c1 107.5, Cl-H in hydrogen chloride (Cl) 103.0
  formed: C-Cl in Cc1cc(C#N)cnc1Cl 93.2, H-H in hydrogen ([H][H]) 104.1

CC(C)CC(C=O)N=O + hydrogen bromide (Br) -> bromomethane (CBr) + CCCC(C=O)N=O: ΔH 6.3 kcal/mol
  broken: C-C in CC(C)CC(C=O)N=O 88.1, Br-H in hydrogen bromide (Br) 87.2
  formed: C-Br in bromomethane (CBr) 70.2, C-H in CCCC(C=O)N=O 98.8

COCc1ccno1 + hydrogen bromide (Br) -> Brc1ccno1 + dimethyl ether (COC): ΔH 12.9 kcal/mol
  broken: C-C in COCc1ccno1 106.1, Br-H in hydrogen bromide (Br) 87.2
  formed: C-Br in Brc1ccno1 84.3, C-H in dimethyl ether (COC) 96.1